Bond strengths (computed, gas phase, 298.15 K, some bonds left out, machine-learned potential, ±0.5 kcal/mol)

Fc1nnsc1Cl

bond: radicals formed | bond dissociation enthalpy (kcal/mol)
C-F: [F] + Clc1[c]nns1 | 126.5
C-Cl: Fc1[c]snn1 + [Cl] | 96.7

C=C(C=CC)C(C)C

C-C: C=[C]C(C)C + [CH]=CC | 112.3
C-H: [CH]=C(C=CC)C(C)C + [H] | 112.1
C-H: C=C(C=[C]C)C(C)C + [H] | 107.6
C-H: [CH2]C(C)C(=C)C=CC + [H] | 101.6
C-H: C=C([C]=CC)C(C)C + [H] | 101.4
C-C: [CH]=CC(=C)C(C)C + [CH3] | 101.2
C-C: C=[C]C=CC + C[CH]C | 88.2
C-H: C=C(C=CC)[C](C)C + [H] | 86.7
C-H: [CH2]C=CC(=C)C(C)C + [H] | 82.7
C-C: C=C([CH]C)C=CC + [CH3] | 76.2

CC(=O)OOC(C)=O

C-H: [CH2]C(=O)OOC(C)=O + [H] | 99.3
C-O: C[C]=O + CC(=O)O[O] | 85.5
O-O: CC([O])=O + CC([O])=O | 34.7